Computed conformers (gas phase, atoms numbered as in the SMILES, hydrogens last, ±0.1 kcal/mol):

**CC(C)[C@@]1(C(F)F)[C@H](CN)CC[C@H]1C(=O)Oc1cncnn1**

conformer: shape, ΔE (kcal/mol)
1: C1-C2-C4-C5 -79°; C2-C4-C5-F6 58°; C4-C8-C9-N10 174°; C8-C9-N10-H34 -67°; C12-C13-C14-O15 -131°, 0.00
2: C1-C2-C4-C5 60°; C2-C4-C5-F6 175°; C4-C8-C9-N10 170°; C8-C9-N10-H34 -67°; C12-C13-C14-O15 -128°, 0.04
3: C1-C2-C4-C5 -63°; C2-C4-C5-F6 175°; C4-C8-C9-N10 169°; C8-C9-N10-H34 175°; C12-C13-C14-O15 62°, 0.59
4: C1-C2-C4-C5 61°; C2-C4-C5-F6 -68°; C4-C8-C9-N10 169°; C8-C9-N10-H34 61°; C12-C13-C14-O15 50°, 0.92
5: C1-C2-C4-C5 50°; C2-C4-C5-F6 46°; C4-C8-C9-N10 168°; C8-C9-N10-H34 -180°; C12-C13-C14-O15 36°, 0.98

**CC(C)[C@@]1(C(F)F)CCCC[C@H](C(=O)C[C@@H](O)c2nnn[nH]2)N1**

1: C1-C2-C4-C5 49°; C2-C4-C5-F6 65°; C11-C12-C13-O14 -35°; C12-C13-C15-C16 170°; C13-C15-C16-O17 171°; hydrogen bond O17-H···N19 2.11 Å; hydrogen bond N22-H···O14 2.12 Å, 0.00
2: C1-C2-C4-C5 -172°; C2-C4-C5-F6 53°; C11-C12-C13-O14 -97°; C12-C13-C15-C16 -156°; C13-C15-C16-O17 -60°; hydrogen bond O17-H···O14 1.94 Å, 1.41
3: C1-C2-C4-C5 76°; C2-C4-C5-F6 -179°; C11-C12-C13-O14 59°; C12-C13-C15-C16 94°; C13-C15-C16-O17 -52°; hydrogen bond N22-H···O14 1.93 Å, 2.05
4: C1-C2-C4-C5 -59°; C2-C4-C5-F6 83°; C11-C12-C13-O14 -16°; C12-C13-C15-C16 165°; C13-C15-C16-O17 62°; hydrogen bond O17-H···O14 2.03 Å, 2.56
5: C1-C2-C4-C5 72°; C2-C4-C5-F6 -59°; C11-C12-C13-O14 -26°; C12-C13-C15-C16 166°; C13-C15-C16-O17 62°; hydrogen bond O17-H···O14 2.03 Å, 3.58

**CC(C)[C@@]1(C(N)=O)CCN[C@@H]2C[C@@H](O)C[C@@H]21**

1: C1-C2-C4-C5 169°; C2-C4-C5-N6 151°; C4-C5-N6-H24 26°; C12-C13-O14-H35 174°; hydrogen bond N6-H···N10 1.96 Å, 0.00
2: C1-C2-C4-C5 -78°; C2-C4-C5-N6 93°; C4-C5-N6-H24 17°; C12-C13-O14-H35 179°; C2 on C4 axial; C5 on C4 equatorial; C12 on C11 equatorial; C15 on C16 axial, 0.29
3: C1-C2-C4-C5 169°; C2-C4-C5-N6 150°; C4-C5-N6-H24 26°; C12-C13-O14-H35 -67°; hydrogen bond N6-H···N10 1.97 Å, 0.32
4: C1-C2-C4-C5 84°; C2-C4-C5-N6 -73°; C4-C5-N6-H24 -172°; C12-C13-O14-H35 -60°; C2 on C4 axial; C5 on C4 equatorial; C12 on C11 equatorial; C15 on C16 axial, 1.29
5: C1-C2-C4-C5 -67°; C2-C4-C5-N6 150°; C4-C5-N6-H24 27°; C12-C13-O14-H35 70°; hydrogen bond N6-H···N10 1.97 Å, 1.75

**CC(C)[C@@]1([C@H](N)C(=O)Nc2ccccc2)CC[C@H](C(N)=O)C1**

1: C1-C2-C4-C5 87°; C2-C4-C5-N6 68°; C4-C5-N6-H31 155°; C4-C5-C7-O8 95°; C5-C7-N9-C10 176°; hydrogen bond N9-H···O21 1.88 Å, 0.00
2: C1-C2-C4-C5 -180°; C2-C4-C5-N6 -58°; C4-C5-N6-H31 -70°; C4-C5-C7-O8 80°; C5-C7-N9-C10 176°; hydrogen bond N20-H···O8 2.07 Å, 3.07
3: C1-C2-C4-C5 165°; C2-C4-C5-N6 77°; C4-C5-N6-H31 33°; C4-C5-C7-O8 -70°; C5-C7-N9-C10 -178°; hydrogen bond N9-H···N6 2.05 Å, 4.67
4: C1-C2-C4-C5 50°; C2-C4-C5-N6 -179°; C4-C5-N6-H31 -88°; C4-C5-C7-O8 69°; C5-C7-N9-C10 176°; hydrogen bond N20-H···N6 2.08 Å, 5.40

**CC(C)[C@]1([C@@H](O)c2cccc(S(N)(=O)=O)c2)C[C@@](C)(P(C)C)C1**

1: C1-C2-C4-C5 73°; C2-C4-C5-O6 -171°; C4-C5-O6-H32 -35°; C4-C5-C7-C8 112°; C10-C11-S12-N13 89°, 0.00
2: C1-C2-C4-C5 74°; C2-C4-C5-O6 -171°; C4-C5-O6-H32 -35°; C4-C5-C7-C8 113°; C10-C11-S12-N13 -88°, 0.62
3: C1-C2-C4-C5 56°; C2-C4-C5-O6 54°; C4-C5-O6-H32 178°; C4-C5-C7-C8 -90°; C10-C11-S12-N13 96°, 1.01
4: C1-C2-C4-C5 -58°; C2-C4-C5-O6 92°; C4-C5-O6-H32 -177°; C4-C5-C7-C8 97°; C10-C11-S12-N13 -174°, 1.19
5: C1-C2-C4-C5 74°; C2-C4-C5-O6 179°; C4-C5-O6-H32 174°; C4-C5-C7-C8 118°; C10-C11-S12-N13 -92°, 1.64

**CC(C)[C@@]1(C)[C@@H](NO)[C@@H]1C(=O)Oc1ncn[nH]1**

1: C1-C2-C4-C5 -57°; C4-C6-N7-O8 -96°; C6-N7-O8-H30 124°; C6-C9-C10-O11 -16°; C9-C10-O12-C13 179°; hydrogen bond N17-H···O11 2.08 Å, 0.00
2: C1-C2-C4-C5 67°; C4-C6-N7-O8 -96°; C6-N7-O8-H30 124°; C6-C9-C10-O11 168°; C9-C10-O12-C13 -175°; hydrogen bond N17-H···O11 2.08 Å, 1.26
3: C1-C2-C4-C5 -68°; C4-C6-N7-O8 138°; C6-N7-O8-H30 123°; C6-C9-C10-O11 -24°; C9-C10-O12-C13 -180°; hydrogen bond N17-H···O11 2.07 Å, 1.41